**Vibrations, computed (isolated molecules, harmonic)**

C=Cc1cccc2cc(F)[nH]c12, C10H8FN:

Frequencies (harmonic, cm-1): 98, 143, 164, 169, 262, 308, 338, 400, 411, 474, 501, 548, 572, 581, 627, 642, 704, 754, 758, 765, 815, 880, 908, 930, 975, 987, 1023, 1030, 1078, 1106, 1167, 1191, 1216, 1254, 1314, 1330, 1360, 1382, 1443, 1473, 1484, 1535, 1629, 1640, 1667, 1679, 3152, 3159, 3178, 3190, 3206, 3245, 3278, 3672
Zero-point energy: 96.9 kcal/mol
Entropy at 298.15 K (vibrations below 60 cm^-1 counted as 60): 398.5 J/(mol K)
Rotational constants (GHz): 1.366, 0.892, 0.544

O=[N+]([O-])C(=S)CO, C2H3NO3S:

Frequencies (harmonic, cm-1): 24, 120, 223, 250, 269, 334, 396, 499, 659, 701, 818, 963, 988, 1135, 1244, 1309, 1329, 1347, 1439, 1480, 1612, 3020, 3083, 3752
Zero-point energy: 38.6 kcal/mol
Entropy at 298.15 K (vibrations below 60 cm^-1 counted as 60): 357.5 J/(mol K)
Rotational constants (GHz): 3.176, 1.906, 1.226

COc1ccc([C@H]2C=C[C@@H](O)C=C2)cc1, C13H14O2:

Frequencies (harmonic, cm-1): 19, 34, 66, 105, 129, 192, 213, 264, 276, 280, 326, 348, 390, 425, 437, 488, 519, 550, 556, 580, 623, 648, 732, 737, 753, 804, 823, 844, 867, 897, 928, 944, 967, 976, 1000, 1006, 1028, 1031, 1062, 1083, 1118, 1125, 1180, 1183, 1194, 1212, 1213, 1223, 1246, 1253, 1290, 1337, 1339, 1359, 1371, 1409, 1413, 1444, 1455, 1480, 1506, 1518, 1552, 1630, 1663, 1680, 1725, 3001, 3021, 3045, 3088, 3158, 3158, 3158, 3171, 3175, 3179, 3182, 3205, 3219, 3813
Zero-point energy: 151.0 kcal/mol
Entropy at 298.15 K (vibrations below 60 cm^-1 counted as 60): 479.6 J/(mol K)
Rotational constants (GHz): 1.793, 0.266, 0.254